## Computed conformers (isolated molecules, atoms numbered as in the SMILES, hydrogens last, ±0.4 kJ/mol)

### F/C=C\OCc1ccc(C(F)(F)F)cc1

| conformer | shape | energy above the lowest (kJ/mol) |
| --- | --- | --- |
| 1 | C2-C3-O4-C5 154°; C3-O4-C5-C6 -69°; O4-C5-C6-C7 -28°; C8-C9-C10-F11 -51° | 0.0 |
| 2 | C2-C3-O4-C5 18°; C3-O4-C5-C6 66°; O4-C5-C6-C7 45°; C8-C9-C10-F11 156° | 0.2 |
| 3 | C2-C3-O4-C5 167°; C3-O4-C5-C6 67°; O4-C5-C6-C7 40°; C8-C9-C10-F11 -27° | 1.4 |
| 4 | C2-C3-O4-C5 0°; C3-O4-C5-C6 -180°; O4-C5-C6-C7 -90°; C8-C9-C10-F11 90° | 2.6 |
| 5 | C2-C3-O4-C5 178°; C3-O4-C5-C6 179°; O4-C5-C6-C7 179°; C8-C9-C10-F11 78° | 3.1 |

### CO[C@@H]1S[C@@H](C#Cc2cc3ccccc3cn2)C[C@@H]1OC=O

| conformer | shape | energy above the lowest (kJ/mol) |
| --- | --- | --- |
| 1 | C1-O2-C3-S4 -72°; C18-C19-O20-C21 176°; C19-O20-C21-O22 0° | 0.0 |
| 2 | C1-O2-C3-S4 -69°; C18-C19-O20-C21 148°; C19-O20-C21-O22 -5° | 10.4 |
| 3 | C1-O2-C3-S4 -70°; C18-C19-O20-C21 148°; C19-O20-C21-O22 -5° | 10.7 |
| 4 | C1-O2-C3-S4 61°; C18-C19-O20-C21 168°; C19-O20-C21-O22 -2° | 11.2 |
| 5 | C1-O2-C3-S4 61°; C18-C19-O20-C21 167°; C19-O20-C21-O22 -2° | 11.5 |

### CO[C@@H]1S[C@@H](C#Cc2cc3ccccc3cn2)C[C@H]1OC=O

| conformer | shape | energy above the lowest (kJ/mol) |
| --- | --- | --- |
| 1 | C1-O2-C3-S4 -71°; C18-C19-O20-C21 -167°; C19-O20-C21-O22 -1° | 0.0 |
| 2 | C1-O2-C3-S4 -70°; C18-C19-O20-C21 -168°; C19-O20-C21-O22 -1° | 1.2 |
| 3 | C1-O2-C3-S4 -70°; C18-C19-O20-C21 -167°; C19-O20-C21-O22 0° | 1.9 |
| 4 | C1-O2-C3-S4 -70°; C18-C19-O20-C21 -81°; C19-O20-C21-O22 1° | 5.0 |
| 5 | C1-O2-C3-S4 -70°; C18-C19-O20-C21 -82°; C19-O20-C21-O22 1° | 5.1 |

### C=CC(C=C)C[C@@H](C=C)B(O)O

| conformer | shape | energy above the lowest (kJ/mol) |
| --- | --- | --- |
| 1 | C1-C2-C3-C4 -123°; C2-C3-C4-C5 122°; C2-C3-C6-C7 -177°; C3-C6-C7-C8 62°; C6-C7-C8-C9 -136° | 0.0 |
| 2 | C1-C2-C3-C4 -122°; C2-C3-C4-C5 123°; C2-C3-C6-C7 -178°; C3-C6-C7-C8 165°; C6-C7-C8-C9 -125° | 8.2 |
| 3 | C1-C2-C3-C4 -122°; C2-C3-C4-C5 122°; C2-C3-C6-C7 -61°; C3-C6-C7-C8 -180°; C6-C7-C8-C9 -126° | 21.4 |
| 4 | C1-C2-C3-C4 123°; C2-C3-C4-C5 -119°; C2-C3-C6-C7 -178°; C3-C6-C7-C8 84°; C6-C7-C8-C9 44° | 22.8 |

### CC(=O)Cc1cnsc1Sc1n[nH]nc1CN(NC(C)=O)C(N)=O

| conformer | shape | energy above the lowest (kJ/mol) |
| --- | --- | --- |
| 1 | C1-C2-C4-C5 -35°; C2-C4-C5-C6 88°; S8-C9-S10-C11 -125°; C9-S10-C11-N12 42°; N14-C15-C16-N17 -103°; hydrogen bond N18-H···O3 1.91 Å | 0.0 |
| 2 | C1-C2-C4-C5 172°; C2-C4-C5-C6 49°; S8-C9-S10-C11 -40°; C9-S10-C11-N12 134°; N14-C15-C16-N17 155°; hydrogen bond N18-H···O3 2.09 Å | 6.2 |
| 3 | C1-C2-C4-C5 -63°; C2-C4-C5-C6 79°; S8-C9-S10-C11 -133°; C9-S10-C11-N12 -124°; N14-C15-C16-N17 91°; hydrogen bond N23-H···N14 2.09 Å | 11.4 |
| 4 | C1-C2-C4-C5 178°; C2-C4-C5-C6 -111°; S8-C9-S10-C11 -93°; C9-S10-C11-N12 49°; N14-C15-C16-N17 -40°; hydrogen bond N18-H···N14 2.19 Å; hydrogen bond N23-H···O21 2.04 Å | 18.0 |
| 5 | C1-C2-C4-C5 -33°; C2-C4-C5-C6 85°; S8-C9-S10-C11 -137°; C9-S10-C11-N12 37°; N14-C15-C16-N17 -67°; hydrogen bond N23-H···N14 2.06 Å | 29.9 |

### C[C@@H]([C@@H]1CCc2ccccc2C1)N(N)c1cnccn1

| conformer | shape | energy above the lowest (kJ/mol) |
| --- | --- | --- |
| 1 | C1-C2-C3-C4 -69°; C1-C2-N13-N14 -66°; C2-N13-N14-H36 -50°; C2-N13-C15-C16 169° | 0.0 |
| 2 | C1-C2-C3-C4 -65°; C1-C2-N13-N14 -68°; C2-N13-N14-H36 129°; C2-N13-C15-C16 -30° | 0.2 |
| 3 | C1-C2-C3-C4 -64°; C1-C2-N13-N14 -66°; C2-N13-N14-H36 114°; C2-N13-C15-C16 26° | 0.4 |
| 4 | C1-C2-C3-C4 -59°; C1-C2-N13-N14 -66°; C2-N13-N14-H36 132°; C2-N13-C15-C16 165° | 2.1 |
| 5 | C1-C2-C3-C4 47°; C1-C2-N13-N14 -45°; C2-N13-N14-H36 -121°; C2-N13-C15-C16 -14° | 6.2 |